Isomers, calculated (isolated molecules, 298.15 K)

C11H8F3N (±0.011 eV)

isomer: relative enthalpy (eV)
- N#CC/C=C/c1cccc(C(F)(F)F)c1: 0.000
- N#CC/C=C\c1cccc(C(F)(F)F)c1: 0.096

C10H15NO (±0.01 eV)

- CC(=O)C[C@@H]1C=C[C@H](CN)C=C1: 0.000
- CC(=O)C[C@@H]1C=C[C@@H](CN)C=C1: 0.002

C9H18N2O (±0.02 eV)

- CC(=O)NC/C=N/CC(C)(C)C: 0.000
- CC(=O)[C@H]1CCC[C@H](N(C)C)N1: 0.696
- CN(C)[C@H]1C(=O)N[C@@H]1C(C)(C)C: 0.758
- NNCC(=O)C1CCCCCC1: 1.354
- C=CCC/C(=N\CN(C)C)OC: 1.922
- C=C[C@H]1NNCCC[C@@H]1CCO: 2.279

C12H20O (±0.01 eV)

- CC(=O)C/C=C(\C1CC1)C(C)(C)C: 0.000
- CC(=O)C/C=C(/C1CC1)C(C)(C)C: 0.073

C6H14BrNS (±0.018 eV)

- CS[C@H](CCN)CCBr: 0.000
- CSCC[C@H](Br)N(C)C: 0.113

C4H5NOS (±0.007 eV)

- N#C/C=C/OCS: 0.000
- N#C/C=C\OCS: 0.008

C8H14O3S (±0.01 eV)

- CCC/C=C/C(=O)CS(C)(=O)=O: 0.000
- CCC/C=C\C(=O)CS(C)(=O)=O: 0.121

C14H16F2O (±0.012 eV)

- COc1ccc([C@H]2CCC=C[C@@H]2C(F)F)cc1: 0.000
- COc1ccc([C@H]2CCC=C[C@H]2C(F)F)cc1: 0.080